Relaxed molecules, calculated positions (Å). Atoms in the order of the SMILES, hydrogens last

Positions:
C1 2.46 -1.01 -0.01
C2 1.06 -0.87 0.57
C3 0.24 0.26 -0.04
N4 0.92 1.53 0.16
C5 0.04 -0.03 -1.49
N6 -0.09 -0.23 -2.62
C7 -1.11 0.34 0.64
C8 -2.27 -0.52 0.21
C9 -2.30 0.97 -0.04
H10 3.07 -0.13 0.20
H11 2.43 -1.16 -1.09
H12 2.97 -1.87 0.43
H13 0.51 -1.80 0.43
H14 1.11 -0.67 1.64
H15 0.33 2.29 -0.17
H16 1.78 1.57 -0.36
H17 -1.01 0.53 1.70
H18 -2.13 -1.16 -0.65
H19 -2.90 -0.92 0.99
H20 -2.18 1.28 -1.07
H21 -2.95 1.58 0.56

SMILES: CC[C@@](N)(C#N)C1CC1


Positions:
C1 0.41 -2.82 1.39
S2 0.11 -1.13 1.95
C3 0.95 -0.21 0.62
C4 0.83 1.29 0.90
C5 -0.61 1.65 0.50
C6 -0.92 0.75 -0.69
C7 -0.82 1.45 -2.05
O8 -0.82 2.64 -2.17
O9 -0.79 0.62 -3.10
C10 0.09 -0.40 -0.60
O11 0.18 -1.29 -1.42
H12 1.48 -3.02 1.36
H13 -0.02 -2.99 0.41
H14 -0.06 -3.47 2.12
H15 1.96 -0.59 0.49
H16 1.06 1.54 1.94
H17 1.54 1.82 0.26
H18 -1.29 1.43 1.32
H19 -0.71 2.70 0.23
H20 -1.92 0.32 -0.66
H21 -0.64 -0.29 -2.80

SMILES: CS[C@@H]1CC[C@@H](C(=O)O)C1=O